**Computed reaction thermochemistry (isolated molecules, 298.15 K, machine-learned potential, ±3 kJ/mol)**

reaction                                                                                   type                                             reaction enthalpy (kJ/mol)
c1cc(N2CCCO2)ccn1 + nitric acid, O[N+](=O)[O-] ⇌ O=[N+]([O-])c1cc(N2CCCO2)ccn1 + water, O  nitration of the aromatic ring with nitric acid  -123.0
c1csc(N2CCCO2)c1 + chlorine, ClCl ⇌ ClC1CON(c2cccs2)C1 + hydrogen chloride, Cl             chlorination of a saturated carbon               -117.2